## Binding of pairs of molecules, computed (gas phase, best geometry found, against the relaxed molecules far apart, machine-learned potential, ±0.4 kJ/mol)

pair,interaction energy (kJ/mol)
O=COCCl with COC=O,-19.7
CC/C=C/S with C=O,-14.4
COCC(O)O with C1CCOC1,-29.6
COCC(O)O with S,-16.9
FCC1CC1 with N#Cc1ccccc1,-21.2
CCC[C@@H]1CO1 with F,-42.0